Enthalpies of homolysis of O=[N+]([O-])OCCO (calculated, isolated molecules, 298.15 K, machine-learned potential, ±1.8 kJ/mol)

bond,radicals formed,enthalpy of homolysis (kJ/mol)
O-H,[O]CCO[N+](=O)[O-] + [H],449.0
C-H,O=[N+]([O-])O[CH]CO + [H],416.6
C-O,[CH2]CO[N+](=O)[O-] + [OH],397.4
C-H,O=[N+]([O-])OC[CH]O + [H],390.0
C-C,[CH2]O[N+](=O)[O-] + [CH2]O,365.7
C-O,[O][N+](=O)[O-] + [CH2]CO,349.3
N-O,O=[N+][O-] + [O]CCO,170.7